Computed conformers (isolated molecules, atoms numbered as in the SMILES, hydrogens last, from a machine-learned potential, ±0.4 kJ/mol)

Fc1ccc(COC(=S)Cc2cccs2)cc1

conformer	shape	energy above the lowest (kJ/mol)
1	C4-C5-C6-O7 135°; C5-C6-O7-C8 -74°; C6-O7-C8-S9 -12°; O7-C8-C10-C11 -69°; C8-C10-C11-C12 -71°	0.00
2	C4-C5-C6-O7 -47°; C5-C6-O7-C8 -75°; C6-O7-C8-S9 -13°; O7-C8-C10-C11 -72°; C8-C10-C11-C12 -69°	0.18
3	C4-C5-C6-O7 -126°; C5-C6-O7-C8 76°; C6-O7-C8-S9 15°; O7-C8-C10-C11 73°; C8-C10-C11-C12 -111°	0.55
4	C4-C5-C6-O7 -115°; C5-C6-O7-C8 -176°; C6-O7-C8-S9 -4°; O7-C8-C10-C11 -76°; C8-C10-C11-C12 -105°	3.10
5	C4-C5-C6-O7 -122°; C5-C6-O7-C8 -175°; C6-O7-C8-S9 -4°; O7-C8-C10-C11 -73°; C8-C10-C11-C12 -84°	3.62

N#CCC(=S)OCC(N)=O

conformer	shape	energy above the lowest (kJ/mol)
1	C2-C3-C4-S5 -157°; C3-C4-O6-C7 -179°; C4-O6-C7-C8 168°; O6-C7-C8-N9 -9°; C7-C8-N9-H15 2°	0.00
2	C2-C3-C4-S5 120°; C3-C4-O6-C7 172°; C4-O6-C7-C8 -84°; O6-C7-C8-N9 -13°; C7-C8-N9-H15 -4°	1.19
3	C2-C3-C4-S5 128°; C3-C4-O6-C7 -175°; C4-O6-C7-C8 71°; O6-C7-C8-N9 -162°; C7-C8-N9-H15 176°	9.80
4	C2-C3-C4-S5 -137°; C3-C4-O6-C7 -178°; C4-O6-C7-C8 -84°; O6-C7-C8-N9 -16°; C7-C8-N9-H15 -175°	11.48
5	C2-C3-C4-S5 130°; C3-C4-O6-C7 176°; C4-O6-C7-C8 96°; O6-C7-C8-N9 -44°; C7-C8-N9-H15 -20°	14.51

N#CCC(=S)OCOC(F)(F)F

conformer	shape	energy above the lowest (kJ/mol)
1	C2-C3-C4-S5 -129°; C3-C4-O6-C7 178°; C4-O6-C7-O8 -78°; O6-C7-O8-C9 -80°; C7-O8-C9-F10 64°	0.00
2	C2-C3-C4-S5 -123°; C3-C4-O6-C7 -177°; C4-O6-C7-O8 77°; O6-C7-O8-C9 87°; C7-O8-C9-F10 64°	2.14
3	C2-C3-C4-S5 -118°; C3-C4-O6-C7 -179°; C4-O6-C7-O8 -179°; O6-C7-O8-C9 93°; C7-O8-C9-F10 -174°	2.20
4	C2-C3-C4-S5 -120°; C3-C4-O6-C7 -178°; C4-O6-C7-O8 -179°; O6-C7-O8-C9 -89°; C7-O8-C9-F10 178°	2.56
5	C2-C3-C4-S5 -130°; C3-C4-O6-C7 178°; C4-O6-C7-O8 -82°; O6-C7-O8-C9 171°; C7-O8-C9-F10 -63°	6.74